Calculated enthalpies of isomers (isolated molecules, 298.15 K):

C6H10BrOP (±0.19 kcal/mol)

{"isomer": "CP(C)/C=C\\[C@H](Br)C=O", "delta_h_relative_to_the_lowest_isomer_listed_kcal_per_mol": 0.1}
{"isomer": "CP(C)/C=C/[C@H](Br)C=O", "delta_h_relative_to_the_lowest_isomer_listed_kcal_per_mol": 0.0}

C4H7NO (±0.3 kcal/mol)

{"isomer": "C=CCOC=N", "delta_h_relative_to_the_lowest_isomer_listed_kcal_per_mol": 14.7}
{"isomer": "COC[C@H]1C=N1", "delta_h_relative_to_the_lowest_isomer_listed_kcal_per_mol": 51.1}
{"isomer": "COC#CCN", "delta_h_relative_to_the_lowest_isomer_listed_kcal_per_mol": 53.7}
{"isomer": "C=NC[C@H]1CO1", "delta_h_relative_to_the_lowest_isomer_listed_kcal_per_mol": 36.3}
{"isomer": "C=CCC(=N)O", "delta_h_relative_to_the_lowest_isomer_listed_kcal_per_mol": 0.0}

C10H10N2O6 (±0.8 kcal/mol)

{"isomer": "COC(=O)[C@H](Nc1ccc([N+](=O)[O-])cc1)C(=O)O", "delta_h_relative_to_the_lowest_isomer_listed_kcal_per_mol": 52.0}
{"isomer": "COC(=O)c1cc(OC(C)=O)nc(C(=O)OC)n1", "delta_h_relative_to_the_lowest_isomer_listed_kcal_per_mol": 0.0}

C5H5ClO3 (±0.4 kcal/mol)

{"isomer": "O=C(CCl)C(=O)[C@H]1CO1", "delta_h_relative_to_the_lowest_isomer_listed_kcal_per_mol": 44.1}
{"isomer": "O=C[C@H]1C[C@@H](Cl)C(=O)O1", "delta_h_relative_to_the_lowest_isomer_listed_kcal_per_mol": 5.3}
{"isomer": "O=C(Cl)CC(=O)[C@H]1CO1", "delta_h_relative_to_the_lowest_isomer_listed_kcal_per_mol": 30.8}
{"isomer": "O=CC(=O)CCC(=O)Cl", "delta_h_relative_to_the_lowest_isomer_listed_kcal_per_mol": 8.2}
{"isomer": "O=C[C@H]1C[C@H](Cl)OC1=O", "delta_h_relative_to_the_lowest_isomer_listed_kcal_per_mol": 0.0}
{"isomer": "O=CCC(=O)/C=C(\\O)Cl", "delta_h_relative_to_the_lowest_isomer_listed_kcal_per_mol": 12.1}

C13H18N4O3S2 (±0.3 kcal/mol)

{"isomer": "C=C[C@H]1NCS[C@](CN)(OC)[C@@H]1C(=O)Nc1ncsc1C=O", "delta_h_relative_to_the_lowest_isomer_listed_kcal_per_mol": 3.9}
{"isomer": "C=C[C@H]1NCS[C@@](CN)(OC)[C@H]1C(=O)Nc1ncsc1C=O", "delta_h_relative_to_the_lowest_isomer_listed_kcal_per_mol": 5.9}
{"isomer": "C=C[C@H]1NCS[C@@](CN)(OC)[C@@H]1C(=O)Nc1ncsc1C=O", "delta_h_relative_to_the_lowest_isomer_listed_kcal_per_mol": 6.7}
{"isomer": "C=C[C@H]1NCS[C@](CN)(OC)[C@H]1C(=O)Nc1ncsc1C=O", "delta_h_relative_to_the_lowest_isomer_listed_kcal_per_mol": 0.0}

C10H18O2 (±0.2 kcal/mol)

{"isomer": "COC(=O)[C@H]1CC[C@H]1C(C)(C)C", "delta_h_relative_to_the_lowest_isomer_listed_kcal_per_mol": 2.6}
{"isomer": "COC(=O)[C@H]1CC[C@@H]1C(C)(C)C", "delta_h_relative_to_the_lowest_isomer_listed_kcal_per_mol": 0.0}

C11H9N9O2 (±0.9 kcal/mol)

{"isomer": "Nc1cccc(N[C@H](c2cc3ncnnc3nn2)[N+](=O)[O-])n1", "delta_h_relative_to_the_lowest_isomer_listed_kcal_per_mol": 0.0}
{"isomer": "C=C[C@H]1Nc2c1nnc([N+](=O)[O-])c2/N=C(/N)c1ncncn1", "delta_h_relative_to_the_lowest_isomer_listed_kcal_per_mol": 34.3}

C10H20O (±0.2 kcal/mol)

{"isomer": "CC(C)/C=C(\\O)CC(C)(C)C", "delta_h_relative_to_the_lowest_isomer_listed_kcal_per_mol": 0.0}
{"isomer": "CC(C)/C=C(/O)CC(C)(C)C", "delta_h_relative_to_the_lowest_isomer_listed_kcal_per_mol": 0.4}